**Reaction energies (calculated, isolated molecules, 298.15 K, machine-learned potential, ±3 kJ/mol)**

reaction,type,ΔH (kJ/mol),ΔG (kJ/mol)
CS(=O)(=O)c1ccc(Br)s1 + O[N+](=O)[O-] → CS(=O)(=O)c1sc(Br)cc1[N+](=O)[O-] + O,nitration of the aromatic ring with nitric acid,-94,-86
CS(=O)(=O)c1ccc(Br)s1 + Cl → CS(=O)(=O)c1ccc(Cl)s1 + Br,exchange of bromine for chlorine,7,7
CS(=O)(=O)c1ccc(Br)s1 + ClCl → CS(=O)(=O)c1sc(Br)cc1Cl + Cl,chlorination of the aromatic ring,-106,-103
CS(=O)(=O)c1ccc(Br)s1 + ClCl → CS(=O)(=O)c1cc(Cl)c(Br)s1 + Cl,chlorination of the aromatic ring,-110,-107
CS(=O)(=O)c1ccc(Br)s1 + O[N+](=O)[O-] → CS(=O)(=O)c1cc([N+](=O)[O-])c(Br)s1 + O,nitration of the aromatic ring with nitric acid,-95,-88
CS(=O)(=O)c1ccc(Br)s1 + ClCl → O=S(=O)(CCl)c1ccc(Br)s1 + Cl,chlorination of a saturated carbon,-96,-93
CS(=O)(=O)c1ccc(C#N)s1 + ClCl → N#Cc1ccc(S(=O)(=O)CCl)s1 + Cl,chlorination of a saturated carbon,-95,-92
CS(=O)(=O)c1ccc(C#N)s1 + O[N+](=O)[O-] → CS(=O)(=O)c1cc([N+](=O)[O-])c(C#N)s1 + O,nitration of the aromatic ring with nitric acid,-90,-84
CS(=O)(=O)c1ccc(C#N)s1 + ClCl → CS(=O)(=O)c1cc(Cl)c(C#N)s1 + Cl,chlorination of the aromatic ring,-107,-105
CS(=O)(=O)c1ccc(C#N)s1 + ClCl → CS(=O)(=O)c1sc(C#N)cc1Cl + Cl,chlorination of the aromatic ring,-104,-101
CS(=O)(=O)c1ccc(C#N)s1 + O → CS(=O)(=O)c1ccc(C(N)=O)s1,addition of water to the C≡N bond,-85,-38
CS(=O)(=O)c1ccc(C#N)s1 + O[N+](=O)[O-] → CS(=O)(=O)c1sc(C#N)cc1[N+](=O)[O-] + O,nitration of the aromatic ring with nitric acid,-89,-81
CS(=O)(=O)c1ccc(C#N)s1 + C → C#N + Cc1ccc(S(C)(=O)=O)s1,exchange of groups with methane,19,15
CS(=O)(=O)c1ccc(C(F)(F)F)s1 + ClCl → CS(=O)(=O)c1cc(Cl)c(C(F)(F)F)s1 + Cl,chlorination of the aromatic ring,-105,-102
CS(=O)(=O)c1ccc(C(F)(F)F)s1 + O[N+](=O)[O-] → CS(=O)(=O)c1cc([N+](=O)[O-])c(C(F)(F)F)s1 + O,nitration of the aromatic ring with nitric acid,-87,-79
CS(=O)(=O)c1ccc(C(F)(F)F)s1 + O[N+](=O)[O-] → CS(=O)(=O)c1sc(C(F)(F)F)cc1[N+](=O)[O-] + O,nitration of the aromatic ring with nitric acid,-91,-83
CS(=O)(=O)c1ccc(C(F)(F)F)s1 + ClCl → O=S(=O)(CCl)c1ccc(C(F)(F)F)s1 + Cl,chlorination of a saturated carbon,-95,-92
CS(=O)(=O)c1ccc(C(F)(F)F)s1 + ClCl → CS(=O)(=O)c1sc(C(F)(F)F)cc1Cl + Cl,chlorination of the aromatic ring,-105,-102
CS(=O)(=O)c1ccc(C(F)(F)F)s1 + C → Cc1ccc(S(C)(=O)=O)s1 + FC(F)F,exchange of groups with methane,3,-6
CS(=O)(=O)c1ccc(C2CC2)s1 + ClCl → CS(=O)(=O)c1cc(Cl)c(C2CC2)s1 + Cl,chlorination of the aromatic ring,-116,-114
CS(=O)(=O)c1ccc(C2CC2)s1 + O[N+](=O)[O-] → CS(=O)(=O)c1cc([N+](=O)[O-])c(C2CC2)s1 + O,nitration of the aromatic ring with nitric acid,-114,-107
CS(=O)(=O)c1ccc(C2CC2)s1 + [H][H] → CC(C)c1ccc(S(C)(=O)=O)s1,opening of the three-membered ring with hydrogen,-158,-124
CS(=O)(=O)c1ccc(C2CC2)s1 + ClCl → CS(=O)(=O)c1sc(C2CC2)cc1Cl + Cl,chlorination of the aromatic ring,-109,-106
CS(=O)(=O)c1ccc(C2CC2)s1 + ClCl → CS(=O)(=O)c1ccc(C2CC2Cl)s1 + Cl,chlorination of a saturated carbon,-114,-110
CS(=O)(=O)c1ccc(C2CC2)s1 + O[N+](=O)[O-] → CS(=O)(=O)c1sc(C2CC2)cc1[N+](=O)[O-] + O,nitration of the aromatic ring with nitric acid,-99,-92
CS(=O)(=O)c1ccc(C2CC2)s1 + [H][H] → CCCc1ccc(S(C)(=O)=O)s1,opening of the three-membered ring with hydrogen,-153,-120
CS(=O)(=O)c1ccc(C2CC2)s1 + ClCl → CS(=O)(=O)c1ccc(C2(Cl)CC2)s1 + Cl,chlorination of a saturated carbon,-116,-113
CS(=O)(=O)c1ccc(S)s1 + ClCl → CS(=O)(=O)c1sc(S)cc1Cl + Cl,chlorination of the aromatic ring,-107,-104
CS(=O)(=O)c1ccc(S)s1 + O[N+](=O)[O-] → CS(=O)(=O)c1cc([N+](=O)[O-])c(S)s1 + O,nitration of the aromatic ring with nitric acid,-112,-103
CS(=O)(=O)c1ccc(S)s1 + ClCl → CS(=O)(=O)c1cc(Cl)c(S)s1 + Cl,chlorination of the aromatic ring,-113,-111
CS(=O)(=O)c1ccc(S)s1 + O[N+](=O)[O-] → CS(=O)(=O)c1sc(S)cc1[N+](=O)[O-] + O,nitration of the aromatic ring with nitric acid,-95,-88
CS(=O)(=O)c1ccc(S)s1 + ClCl → O=S(=O)(CCl)c1ccc(S)s1 + Cl,chlorination of a saturated carbon,-96,-93
CS(=O)c1ccc(C2CO2)s1 + O[N+](=O)[O-] → CS(=O)c1sc(C2CO2)cc1[N+](=O)[O-] + O,nitration of the aromatic ring with nitric acid,-118,-110
CS(=O)c1ccc(C2CO2)s1 + ClCl → CS(=O)c1cc(Cl)c(C2CO2)s1 + Cl,chlorination of the aromatic ring,-115,-113
CS(=O)c1ccc(C2CO2)s1 + O → CS(=O)c1ccc(C(O)CO)s1,opening of the epoxide with water,-94,-49
CS(=O)c1ccc(C2CO2)s1 + O[N+](=O)[O-] → CS(=O)c1cc([N+](=O)[O-])c(C2CO2)s1 + O,nitration of the aromatic ring with nitric acid,-117,-111
CS(=O)c1ccc(C2CO2)s1 + ClCl → CS(=O)c1ccc(C2(Cl)CO2)s1 + Cl,chlorination of a saturated carbon,-122,-118
CS(=O)c1ccc(C2CO2)s1 + ClCl → CS(=O)c1sc(C2CO2)cc1Cl + Cl,chlorination of the aromatic ring,-114,-111
CS(=O)c1ccc(C2CO2)s1 + ClCl → O=S(CCl)c1ccc(C2CO2)s1 + Cl,chlorination of a saturated carbon,-103,-100
CS(=O)c1ccc(CC#N)s1 + C → CC#N + Cc1ccc(S(C)=O)s1,exchange of groups with methane,-6,-12
CS(=O)c1ccc(CC#N)s1 + ClCl → CS(=O)c1sc(CC#N)cc1Cl + Cl,chlorination of the aromatic ring,-114,-112
CS(=O)c1ccc(CC#N)s1 + ClCl → CS(=O)c1cc(Cl)c(CC#N)s1 + Cl,chlorination of the aromatic ring,-113,-111
CS(=O)c1ccc(CC#N)s1 + C → C#N + CCc1ccc(S(C)=O)s1,exchange of groups with methane,28,25
CS(=O)c1ccc(CC#N)s1 + O → CS(=O)c1ccc(CC(N)=O)s1,addition of water to the C≡N bond,-83,-36
CS(=O)c1ccc(CC#N)s1 + ClCl → CS(=O)c1ccc(C(Cl)C#N)s1 + Cl,chlorination of a saturated carbon,-91,-89
CS(=O)c1ccc(CC#N)s1 + O[N+](=O)[O-] → CS(=O)c1sc(CC#N)cc1[N+](=O)[O-] + O,nitration of the aromatic ring with nitric acid,-117,-108
CS(=O)c1ccc(CC#N)s1 + ClCl → N#CCc1ccc(S(=O)CCl)s1 + Cl,chlorination of a saturated carbon,-102,-99
CS(=O)c1ccc(O)s1 + ClCl → CS(=O)c1cc(Cl)c(O)s1 + Cl,chlorination of the aromatic ring,-120,-118
CS(=O)c1ccc(O)s1 + ClCl → O=S(CCl)c1ccc(O)s1 + Cl,chlorination of a saturated carbon,-108,-105
CS(=O)c1ccc(O)s1 + O[N+](=O)[O-] → CS(=O)c1sc(O)cc1[N+](=O)[O-] + O,nitration of the aromatic ring with nitric acid,-122,-114
CS(=O)c1ccc(O)s1 + ClCl → CS(=O)c1sc(O)cc1Cl + Cl,chlorination of the aromatic ring,-116,-114
CS(=O)c1ccc(O)s1 + O[N+](=O)[O-] → CS(=O)c1cc([N+](=O)[O-])c(O)s1 + O,nitration of the aromatic ring with nitric acid,-146,-136
CSc1ccc(B(O)O)s1 + ClCl → CSc1cc(Cl)c(B(O)O)s1 + Cl,chlorination of the aromatic ring,-126,-123
CSc1ccc(B(O)O)s1 + O[N+](=O)[O-] → CSc1sc(B(O)O)cc1[N+](=O)[O-] + O,nitration of the aromatic ring with nitric acid,-113,-104
CSc1ccc(B(O)O)s1 + ClCl → CSc1sc(B(O)O)cc1Cl + Cl,chlorination of the aromatic ring,-117,-114
CSc1ccc(B(O)O)s1 + OO → CS(=O)c1ccc(B(O)O)s1 + O,oxidation of the sulfur atom with hydrogen peroxide,-206,-198
CSc1ccc(B(O)O)s1 + O[N+](=O)[O-] → CSc1cc([N+](=O)[O-])c(B(O)O)s1 + O,nitration of the aromatic ring with nitric acid,-131,-122
CSc1ccc(B(O)O)s1 + ClCl → OB(O)c1ccc(SCCl)s1 + Cl,chlorination of a saturated carbon,-113,-109
CSc1ccc(C(C)=O)s1 + CO → COC(C)(O)c1ccc(SC)s1,addition of methanol to the carbonyl group,-23,32
CSc1ccc(C(C)=O)s1 + C#N → CSc1ccc(C(C)(O)C#N)s1,addition of hydrogen cyanide to the carbonyl group,-24,23
CSc1ccc(C(C)=O)s1 + ClCl → CSc1ccc(C(=O)CCl)s1 + Cl,chlorination of a saturated carbon,-101,-98
CSc1ccc(C(C)=O)s1 + ClCl → CSc1cc(Cl)c(C(C)=O)s1 + Cl,chlorination of the aromatic ring,-111,-107
CSc1ccc(C(C)=O)s1 + NO → CSc1ccc(C(C)=NO)s1 + O,oxime formation,-41,-37
CSc1ccc(C(C)=O)s1 + O[N+](=O)[O-] → CSc1sc(C(C)=O)cc1[N+](=O)[O-] + O,nitration of the aromatic ring with nitric acid,-125,-116
CSc1ccc(C(C)=O)s1 + C → CC=O + CSc1ccc(C)s1,exchange of groups with methane,47,36
CSc1ccc(C(C)=O)s1 + O → CSc1ccc(C(C)(O)O)s1,hydration of the carbonyl group,-6,44
CSc1ccc(NC(C)=O)s1 + ClCl → CSc1sc(NC(C)=O)cc1Cl + Cl,chlorination of the aromatic ring,-118,-116
CSc1ccc(NC(C)=O)s1 + O → CC(=O)O + CSc1ccc(N)s1,hydrolysis of the C(=O)-N bond,13,6
CSc1ccc(NC(C)=O)s1 + ClCl → CC(=O)Nc1ccc(SCCl)s1 + Cl,chlorination of a saturated carbon,-115,-111
CSc1ccc(NC(C)=O)s1 + C → CC + CSc1ccc(NC=O)s1,exchange of groups with methane,39,38
CSc1ccc(NC(C)=O)s1 + OO → CC(=O)Nc1ccc(S(C)=O)s1 + O,oxidation of the sulfur atom with hydrogen peroxide,-206,-198
CSc1ccc(NC(C)=O)s1 + ClCl → CSc1cc(Cl)c(NC(C)=O)s1 + Cl,chlorination of the aromatic ring,-123,-121
CSc1ccc(NC(C)=O)s1 + O[N+](=O)[O-] → CSc1cc([N+](=O)[O-])c(NC(C)=O)s1 + O,nitration of the aromatic ring with nitric acid,-144,-135
CSc1ccc(NC(C)=O)s1 + ClCl → CSc1ccc(NC(=O)CCl)s1 + Cl,chlorination of a saturated carbon,-112,-106
CSc1ccc(S(C)(=O)=O)s1 + ClCl → CS(=O)(=O)c1ccc(SCCl)s1 + Cl,chlorination of a saturated carbon,-111,-107
CSc1ccc(S(C)(=O)=O)s1 + ClCl → CSc1cc(Cl)c(S(C)(=O)=O)s1 + Cl,chlorination of the aromatic ring,-108,-104
CSc1ccc(S(C)(=O)=O)s1 + ClCl → CSc1sc(S(C)(=O)=O)cc1Cl + Cl,chlorination of the aromatic ring,-114,-111
CSc1ccc(S(C)(=O)=O)s1 + O[N+](=O)[O-] → CSc1cc([N+](=O)[O-])c(S(C)(=O)=O)s1 + O,nitration of the aromatic ring with nitric acid,-97,-88
CSc1ccc(S(C)(=O)=O)s1 + O[N+](=O)[O-] → CSc1sc(S(C)(=O)=O)cc1[N+](=O)[O-] + O,nitration of the aromatic ring with nitric acid,-104,-96
CSc1ccc(S(C)(=O)=O)s1 + OO → CS(=O)c1ccc(S(C)(=O)=O)s1 + O,oxidation of the sulfur atom with hydrogen peroxide,-202,-195
CSc1ccc(S(C)(=O)=O)s1 + ClCl → CSc1ccc(S(=O)(=O)CCl)s1 + Cl,chlorination of a saturated carbon,-97,-92